Calculated effects of one substituent (gas phase, 298.15 K, ±0.02 eV)

Bond dissociation enthalpy:

substituent: molecule | product | bond dissociation enthalpy (eV)
mercapto: Sc1ccnc(S)c1 | Sc1[c]c(S)ncc1 + [H] | 4.929
carboxy: O=C(O)c1cc(S)ccn1 | O=C(O)c1[c]c(S)ccn1 + [H] | 5.026
acetyl: CC(=O)c1cc(S)ccn1 | CC(=O)c1[c]c(S)ccn1 + [H] | 4.991
aminomethyl: NCc1cc(S)ccn1 | NCc1[c]c(S)ccn1 + [H] | 4.899
hydroxy: Oc1cc(S)ccn1 | Oc1[c]c(S)ccn1 + [H] | 4.986
ethyl: CCc1cc(S)ccn1 | CCc1[c]c(S)ccn1 + [H] | 4.894
hydroxymethyl: OCc1cc(S)ccn1 | OCc1[c]c(S)ccn1 + [H] | 4.918
methoxycarbonyl: COC(=O)c1cc(S)ccn1 | COC(=O)c1[c]c(S)ccn1 + [H] | 4.984
dimethylamino: CN(C)c1cc(S)ccn1 | CN(C)c1[c]c(S)ccn1 + [H] | 4.832
bromo: Sc1ccnc(Br)c1 | Sc1[c]c(Br)ncc1 + [H] | 4.961
vinyl: C=Cc1cc(S)ccn1 | C=Cc1[c]c(S)ccn1 + [H] | 4.904
isopropyl: CC(C)c1cc(S)ccn1 | CC(C)c1[c]c(S)ccn1 + [H] | 4.896

substituent: molecule | product | bond dissociation enthalpy (eV)
benzyl: COC(=O)c1ccc(Cc2ccccc2)s1 | COC(=O)c1[c]cc(Cc2ccccc2)s1 + [H] | 5.054
methylsulfonyl: COC(=O)c1ccc(S(C)(=O)=O)s1 | COC(=O)c1[c]cc(S(C)(=O)=O)s1 + [H] | 5.086
mercapto: COC(=O)c1ccc(S)s1 | COC(=O)c1[c]cc(S)s1 + [H] | 5.060
H: COC(=O)c1cccs1 | COC(=O)c1[c]ccs1 + [H] | 5.065
ethyl: CCc1ccc(C(=O)OC)s1 | CCc1c[c]c(C(=O)OC)s1 + [H] | 5.053
silyl: COC(=O)c1ccc([SiH3])s1 | COC(=O)c1[c]cc([SiH3])s1 + [H] | 5.053
tert-butyl: COC(=O)c1ccc(C(C)(C)C)s1 | COC(=O)c1[c]cc(C(C)(C)C)s1 + [H] | 5.050
carbamoyl: COC(=O)c1ccc(C(N)=O)s1 | COC(=O)c1[c]cc(C(N)=O)s1 + [H] | 5.072
acetoxy: COC(=O)c1ccc(OC(C)=O)s1 | COC(=O)c1[c]cc(OC(C)=O)s1 + [H] | 5.053
bromo: COC(=O)c1ccc(Br)s1 | COC(=O)c1[c]cc(Br)s1 + [H] | 5.061
aminomethyl: COC(=O)c1ccc(CN)s1 | COC(=O)c1[c]cc(CN)s1 + [H] | 5.052
methyl: COC(=O)c1ccc(C)s1 | COC(=O)c1[c]cc(C)s1 + [H] | 5.054

Proton affinity:

substituent: molecule | product | proton affinity (eV)
ethynyl: C#CCN=C=O | C#CCN=C=[OH+] | 7.429
4-methoxyphenyl: COc1ccc(CN=C=O)cc1 | COc1ccc(CN=C=[OH+])cc1 | 7.792
trifluoromethoxy: O=C=NCOC(F)(F)F | [OH+]=C=NCOC(F)(F)F | 7.054
methoxymethyl: COCCN=C=O | COCCN=C=[OH+] | 7.669
chloromethyl: O=C=NCCCl | [OH+]=C=NCCCl | 7.443
acetoxy: CC(=O)OCN=C=O | CC(=O)OCN=C=[OH+] | 7.371
2-oxopropyl: CC(=O)CCN=C=O | CC(=O)CCN=C=[OH+] | 7.805
fluoromethyl: O=C=NCCF | [OH+]=C=NCCF | 7.430
hydroxymethyl: O=C=NCCO | OCCN=C=[OH+] | 7.648
chloro: O=C=NCCl | [OH+]=C=NCCl | 7.087
4-methylphenyl: Cc1ccc(CN=C=O)cc1 | Cc1ccc(CN=C=[OH+])cc1 | 7.757
4-cyanophenyl: N#Cc1ccc(CN=C=O)cc1 | N#Cc1ccc(CN=C=[OH+])cc1 | 7.420